# Computed reaction enthalpies from bond strengths (gas phase, 298.15 K, bond dissociation enthalpies in kcal/mol, machine-learned potential, ±0.5 kcal/mol)

CCc1csc(C=O)n1 + ClCl → O=CCl + CCc1csc(Cl)n1
Broken: C-C in CCc1csc(C=O)n1 97.4, Cl-Cl in ClCl 57.8
Formed: C-Cl in O=CCl 82.9, C-Cl in CCc1csc(Cl)n1 93.0
ΔH = 155.2 - 175.9 = -20.7 kcal/mol

CCC1CNC1=O + Cl → O=C1NCC1CCCl + [H][H]
Broken: C-H in CCC1CNC1=O 101.8, Cl-H in Cl 103.0
Formed: C-Cl in O=C1NCC1CCCl 85.5, H-H in [H][H] 104.1
ΔH = 204.8 - 189.6 = 15.2 kcal/mol

COC(C)(O)C(F)F + O → CO + CC(O)(O)C(F)F
Broken: C-O in COC(C)(O)C(F)F 85.6, O-H in O 118.6
Formed: C-O in CO 91.8, O-H in CC(O)(O)C(F)F 109.0
ΔH = 204.2 - 200.8 = 3.4 kcal/mol

CC(C)COCF + O → OOCF + CC(C)C
Broken: O-C in CC(C)COCF 84.9, O-H in O 118.6
Formed: O-O in OOCF 42.5, C-H in CC(C)C 101.8
ΔH = 203.5 - 144.3 = 59.2 kcal/mol

NCc1ccc(O)nn1 + OO → NCO + Oc1ccc(O)nn1
Broken: C-C in NCc1ccc(O)nn1 94.8, O-O in OO 50.1
Formed: C-O in NCO 92.4, C-O in Oc1ccc(O)nn1 115.0
ΔH = 144.9 - 207.4 = -62.5 kcal/mol